Bonds broken and formed, computed (gas phase, 298.15 K, bond dissociation enthalpies in kJ/mol, ±2 kJ/mol)

C=CCC1=CCCC1C=O + O -> C=CCO + O=CC1C=CCC1: ΔH 70.4 kJ/mol
  broken: C-C in C=CCC1=CCCC1C=O 383.8, O-H in O 496.4
  formed: C-O in C=CCO 331.2, C-H in O=CC1C=CCC1 478.6

C=CCC1CCC=C1NC(C)=O + O -> C=CCC1CCC=C1O + CC(N)=O: ΔH 27.1 kJ/mol
  broken: C-N in C=CCC1CCC=C1NC(C)=O 474.3, O-H in O 496.4
  formed: C-O in C=CCC1CCC=C1O 476.7, N-H in CC(N)=O 466.9